Conformers (computed, gas phase, atoms numbered as in the SMILES, hydrogens last, machine-learned potential, ±0.4 kJ/mol):

NCC[C@H]1CCCCSC1

conformer	shape	energy above the lowest (kJ/mol)
1	H11-N1-C2-C3 -70°; N1-C2-C3-C4 61°; C2-C3-C4-C5 56°	0.00
2	H11-N1-C2-C3 61°; N1-C2-C3-C4 176°; C2-C3-C4-C5 59°	0.63
3	H11-N1-C2-C3 -62°; N1-C2-C3-C4 -179°; C2-C3-C4-C5 162°	1.14
4	H11-N1-C2-C3 180°; N1-C2-C3-C4 173°; C2-C3-C4-C5 58°	1.27
5	H11-N1-C2-C3 -178°; N1-C2-C3-C4 -177°; C2-C3-C4-C5 175°	2.36

C#C[C@]12CCC[C@@]1(C(=O)O)c1ocnc1C2

conformer	shape	energy above the lowest (kJ/mol)
1	C6-C7-C8-O9 -11°; C7-C8-O10-H24 176°	0.00
2	C6-C7-C8-O9 -25°; C7-C8-O10-H24 176°	1.43
3	C6-C7-C8-O9 155°; C7-C8-O10-H24 -175°	5.35
4	C6-C7-C8-O9 141°; C7-C8-O10-H24 -176°	5.42
5	C6-C7-C8-O9 -15°; C7-C8-O10-H24 -4°	15.08

CC(C)(C)N1CCCC[C@]23CCCC[C@H]2CNC[C@H]13

conformer	shape	energy above the lowest (kJ/mol)
1	C1-C2-N5-C6 176°; C9 on C10 equatorial; C19 on C10 axial; C16 on C15 equatorial; C9 on C10 axial; C11 on C10 equatorial; C14 on C15 axial; N5 on C19 equatorial	0.00
2	C1-C2-N5-C6 76°	12.88
3	C1-C2-N5-C6 61°	23.84

CC(C)(C)N1CCCC[C@]23CCCC[C@H]2CNC[C@@H]13

conformer	shape	energy above the lowest (kJ/mol)
1	C1-C2-N5-C6 -56°; C9 on C10 axial; C19 on C10 equatorial; C16 on C15 axial; C9 on C10 equatorial; C11 on C10 axial; C14 on C15 equatorial; N5 on C19 equatorial	0.00
2	C1-C2-N5-C6 57°; C9 on C10 axial; C19 on C10 equatorial; C16 on C15 axial; C9 on C10 equatorial; C11 on C10 axial; C14 on C15 equatorial; N5 on C19 equatorial	0.33
3	C1-C2-N5-C6 59°	11.68
4	C1-C2-N5-C6 -63°	28.60